# Calculated vibrations (isolated molecules, harmonic)

## COC(=O)[C@H]1CCCCN[C@@]2(Cc3ncccc3OC)SCN[C@@H]12, C17H25N3O3S

Frequencies (harmonic, cm-1): 22, 33, 39, 46, 64, 79, 93, 109, 116, 150, 157, 165, 174, 180, 208, 221, 242, 252, 258, 283, 293, 309, 326, 338, 355, 379, 410, 440, 464, 466, 487, 511, 540, 552, 569, 584, 607, 624, 675, 697, 723, 727, 755, 760, 783, 804, 812, 817, 836, 870, 882, 894, 911, 924, 945, 957, 972, 983, 1005, 1016, 1040, 1060, 1063, 1072, 1085, 1098, 1114, 1130, 1148, 1153, 1173, 1182, 1186, 1190, 1194, 1206, 1213, 1218, 1223, 1238, 1245, 1259, 1272, 1285, 1297, 1315, 1316, 1322, 1327, 1349, 1355, 1371, 1377, 1393, 1405, 1405, 1416, 1468, 1474, 1477, 1480, 1486, 1493, 1496, 1496, 1498, 1500, 1501, 1507, 1509, 1517, 1520, 1558, 1624, 1636, 1794, 3017, 3022, 3029, 3039, 3042, 3043, 3049, 3062, 3062, 3063, 3064, 3089, 3092, 3104, 3106, 3137, 3143, 3146, 3160, 3175, 3183, 3205, 3222, 3504, 3534
Zero-point energy: 11.339 eV
Entropy at 298.15 K (vibrations below 60 cm^-1 counted as 60): 663.5 J/(mol K)
Rotational constants (GHz): 0.339, 0.156, 0.131

## COC(=O)[C@H]1CCCCS1, C7H12O2S

Frequencies (harmonic, cm-1): 41, 97, 119, 158, 195, 232, 242, 289, 345, 362, 371, 463, 524, 673, 706, 724, 792, 814, 839, 880, 932, 954, 977, 1032, 1065, 1088, 1122, 1154, 1176, 1186, 1205, 1228, 1263, 1283, 1303, 1336, 1371, 1379, 1395, 1411, 1469, 1478, 1480, 1487, 1496, 1500, 1508, 1780, 3028, 3030, 3051, 3053, 3065, 3074, 3076, 3097, 3108, 3112, 3148, 3179
Zero-point energy: 5.080 eV
Entropy at 298.15 K (vibrations below 60 cm^-1 counted as 60): 416.7 J/(mol K)
Rotational constants (GHz): 2.006, 0.820, 0.735

## COC(=O)[C@H]1CCCCS[C@@H]1CN1CCC1, C12H21NO2S

Frequencies (harmonic, cm-1): 30, 39, 48, 69, 93, 108, 153, 157, 171, 192, 204, 220, 251, 281, 290, 309, 342, 360, 399, 426, 469, 522, 600, 654, 671, 690, 739, 755, 801, 824, 840, 849, 862, 907, 930, 939, 947, 974, 986, 1003, 1029, 1047, 1059, 1073, 1098, 1122, 1132, 1144, 1163, 1170, 1184, 1203, 1210, 1216, 1225, 1231, 1236, 1254, 1270, 1272, 1278, 1291, 1301, 1320, 1335, 1342, 1346, 1377, 1392, 1396, 1405, 1416, 1464, 1478, 1484, 1488, 1493, 1496, 1497, 1501, 1506, 1508, 1534, 1775, 2948, 2976, 2991, 3019, 3028, 3036, 3046, 3048, 3064, 3065, 3067, 3077, 3085, 3086, 3092, 3095, 3098, 3105, 3146, 3156, 3178
Zero-point energy: 8.820 eV
Entropy at 298.15 K (vibrations below 60 cm^-1 counted as 60): 546.0 J/(mol K)
Rotational constants (GHz): 0.521, 0.407, 0.257

## COC(=O)[C@H]1CCCN(/C=N\O)C1, C8H14N2O3

Frequencies (harmonic, cm-1): 24, 42, 76, 83, 121, 151, 167, 236, 250, 275, 293, 343, 360, 383, 400, 406, 483, 530, 563, 690, 758, 782, 828, 862, 873, 907, 920, 930, 951, 982, 1016, 1050, 1075, 1129, 1149, 1168, 1186, 1197, 1213, 1228, 1248, 1284, 1313, 1328, 1347, 1353, 1373, 1387, 1402, 1409, 1416, 1442, 1480, 1487, 1495, 1497, 1501, 1509, 1515, 1720, 1788, 2965, 2994, 3024, 3045, 3059, 3067, 3095, 3104, 3112, 3149, 3174, 3181, 3190, 3853
Zero-point energy: 6.223 eV
Entropy at 298.15 K (vibrations below 60 cm^-1 counted as 60): 479.2 J/(mol K)
Rotational constants (GHz): 2.038, 0.367, 0.330